Calculated electron affinities of radicals (isolated molecules, 298.15 K, ±2 kJ/mol)

radical: anion; electron affinity (kJ/mol)
- C=C[CH]C(=O)Cc1ccccc1: C=C[CH-]C(=O)Cc1ccccc1; 192.8
- C=C[CH]C(=O)Oc1ccccc1: C=C[CH-]C(=O)Oc1ccccc1; 199.1
- C=CC[CH]C(=O)F: C=CC[CH-]C(=O)F; 210.9
- C=CCC(=O)[CH]c1ccccc1: C=CCC(=O)[CH-]c1ccccc1; 211.8